Computed proton affinities (isolated molecules, 298.15 K, ±0.017 eV)

**OC1=CC1c1ccccc1**

| ion formed | atom | proton affinity (eV) |
| --- | --- | --- |
| [OH2+]C1=CC1c1ccccc1 | O | 7.316 |

**OC1C=C1S**

| ion formed | atom | proton affinity (eV) |
| --- | --- | --- |
| OC1C=C1[SH2+] | S | 7.691 |

**OCC1=CC1**

| ion formed | atom | proton affinity (eV) |
| --- | --- | --- |
| [OH2+]CC1=CC1 | O | 7.969 |